Isomers (calculated, gas phase, 298.15 K, ±1.3 kJ/mol):

C17H35N4P:

isomer,ΔH relative to the lowest isomer listed (kJ/mol)
CP(C)[C@@H]1CC[C@@H]2[C@H](C[C@H]1CCCN1CCNC1)C[C@H]2NN,0.0
CP(C)[C@@H]1CC[C@H]2[C@@H](C[C@@H]1CCCN1CCNC1)C[C@@H]2NN,5.9
CP(C)[C@@H]1CC[C@@H]2[C@@H](C[C@@H]1CCCN1CCNC1)C[C@@H]2NN,12.6
CP(C)[C@@H]1CC[C@@H]2[C@H](C[C@H]1CCCN1CCNC1)C[C@@H]2NN,15.1

C3H5ClOS2:

isomer,ΔH relative to the lowest isomer listed (kJ/mol)
S=C(CS)OCCl,0.0
C[S@@](=O)CC(=S)Cl,68.8

C5H9ClFNO3S:

isomer,ΔH relative to the lowest isomer listed (kJ/mol)
NS(=O)(=O)[C@@H]1CC[C@@H](F)O[C@@H]1Cl,0.0
NS(=O)(=O)[C@@H]1CC[C@H](F)O[C@@H]1Cl,0.5
NS(=O)(=O)[C@@H]1CC[C@H](F)O[C@H]1Cl,1.0
NS(=O)(=O)[C@@H]1CC[C@@H](F)O[C@H]1Cl,1.4